## Calculated acidities (gas phase, 298.15 K, ±0.02 eV)

### C=Cc1cc(S)no1

ion formed: atom; deprotonation enthalpy (eV)
C=Cc1cc([S-])no1: S; 14.459

### OB(O)c1cnn[nH]1

[O-]B(O)c1cnn[nH]1: O; 14.632
OB(O)c1cnn[n-]1: N; 14.941

### NC(=O)CC=C[N+](=O)[O-]

NC(=O)[CH-]C=C[N+](=O)[O-]: C; 14.292
[NH-]C(=O)CC=C[N+](=O)[O-]: N; 15.026

### CC(Br)CCN

CC(Br)CC[NH-]: N; 16.836

### [O-][N+]#CCF

[O-][N+]#C[CH-]F: C; 15.580